# Bonds broken and formed (computed, isolated molecules, 298.15 K, bond dissociation enthalpies in kcal/mol, ±0.4 kcal/mol)

Cc1nc(O)co1 + [H][H] (hydrogen) -> O (water) + Cc1ncco1; broken O-C in Cc1nc(O)co1 117.7, H-H in [H][H] (hydrogen) 104.1; formed O-H in O (water) 118.6, C-H in Cc1ncco1 119.0; ΔH 221.8 - 237.6 = -15.8 kcal/mol

OC(S)CBr + CCl (chloromethane) -> CSC(O)CBr + Cl (hydrogen chloride); broken S-H in OC(S)CBr 88.1, C-Cl in CCl (chloromethane) 83.6; formed S-C in CSC(O)CBr 75.2, H-Cl in Cl (hydrogen chloride) 103.0; ΔH 171.7 - 178.2 = -6.5 kcal/mol